## Conformers, calculated (isolated molecules, atoms numbered as in the SMILES, hydrogens last, machine-learned potential, ±0.1 kcal/mol)

### O=C(O)c1cscc1CO

conformer	shape	relative energy (kcal/mol)
1	O1-C2-O3-H11 -1°; O1-C2-C4-C5 174°; C7-C8-C9-O10 -115°; C8-C9-O10-H16 -73°; hydrogen bond O10-H···O1 2.00 Å	0.00
2	O1-C2-O3-H11 0°; O1-C2-C4-C5 180°; C7-C8-C9-O10 1°; C8-C9-O10-H16 -180°	2.01
3	O1-C2-O3-H11 0°; O1-C2-C4-C5 -177°; C7-C8-C9-O10 -5°; C8-C9-O10-H16 -75°	2.36
4	O1-C2-O3-H11 -1°; O1-C2-C4-C5 -6°; C7-C8-C9-O10 -110°; C8-C9-O10-H16 -71°	2.59
5	O1-C2-O3-H11 0°; O1-C2-C4-C5 4°; C7-C8-C9-O10 -5°; C8-C9-O10-H16 -73°	3.57

### O=C(O)c1cscc1Cc1ccccc1

conformer	shape	relative energy (kcal/mol)
1	O1-C2-O3-H16 0°; O1-C2-C4-C5 -179°; C7-C8-C9-C10 0°; C8-C9-C10-C11 -89°	0.00
2	O1-C2-O3-H16 0°; O1-C2-C4-C5 -170°; C7-C8-C9-C10 -104°; C8-C9-C10-C11 -123°	0.48
3	O1-C2-O3-H16 0°; O1-C2-C4-C5 -172°; C7-C8-C9-C10 -102°; C8-C9-C10-C11 58°	0.49
4	O1-C2-O3-H16 0°; O1-C2-C4-C5 0°; C7-C8-C9-C10 0°; C8-C9-C10-C11 -89°	1.19

### O=C(O)c1cscc1Cl

conformer	shape	relative energy (kcal/mol)
1	O1-C2-O3-H10 0°; O1-C2-C4-C5 -180°	0.00
2	O1-C2-O3-H10 0°; O1-C2-C4-C5 -1°	0.39
3	O1-C2-O3-H10 -180°; O1-C2-C4-C5 0°	2.22
4	O1-C2-O3-H10 171°; O1-C2-C4-C5 144°	6.16

### O=C(O)c1cscc1F

conformer	shape	relative energy (kcal/mol)
1	O1-C2-O3-H10 0°; O1-C2-C4-C5 0°	0.00
2	O1-C2-O3-H10 0°; O1-C2-C4-C5 -180°	0.24
3	O1-C2-O3-H10 -180°; O1-C2-C4-C5 0°	1.97
4	O1-C2-O3-H10 170°; O1-C2-C4-C5 148°	6.60

### O=C(O)c1cscc1O

conformer	shape	relative energy (kcal/mol)
1	O1-C2-O3-H10 0°; O1-C2-C4-C5 179°; C7-C8-O9-H13 -179°; hydrogen bond O9-H···O1 1.88 Å	0.00
2	O1-C2-O3-H10 0°; O1-C2-C4-C5 0°; C7-C8-O9-H13 180°	3.11
3	O1-C2-O3-H10 180°; O1-C2-C4-C5 180°; C7-C8-O9-H13 -180°; hydrogen bond O9-H···O1 1.82 Å	5.43
4	O1-C2-O3-H10 -180°; O1-C2-C4-C5 -1°; C7-C8-O9-H13 0°	7.64

### O=C(O)c1cscc1S

conformer	shape	relative energy (kcal/mol)
1	O1-C2-O3-H10 0°; O1-C2-C4-C5 180°; C7-C8-S9-H13 180°	0.00
2	O1-C2-O3-H10 0°; O1-C2-C4-C5 180°; C7-C8-S9-H13 0°	1.27
3	O1-C2-O3-H10 0°; O1-C2-C4-C5 0°; C7-C8-S9-H13 -1°	2.47
4	O1-C2-O3-H10 0°; O1-C2-C4-C5 1°; C7-C8-S9-H13 180°	2.77
5	O1-C2-O3-H10 179°; O1-C2-C4-C5 -7°; C7-C8-S9-H13 101°	4.10